Computed conformers of C(#Cc1ccnc(Nc2nnon2)c1)c1ccccc1 (gas phase, atoms numbered as in the SMILES, hydrogens last, from a machine-learned potential, ±0.4 kJ/mol)

conformer: shape | energy above the lowest (kJ/mol)
1: N6-C7-N8-C9 179°; C7-N8-C9-N10 -179° | 0.0
2: N6-C7-N8-C9 180°; C7-N8-C9-N10 -180° | 3.4
3: N6-C7-N8-C9 178°; C7-N8-C9-N10 6° | 8.9
4: N6-C7-N8-C9 3°; C7-N8-C9-N10 175° | 20.2